# Calculated enthalpies of isomers of C10H10BrN (isolated molecules, 298.15 K, ±0.02 eV)

isomer: relative enthalpy (eV)
- CC#C[C@@H](Br)Cc1ccncc1: 1.767
- Cc1ccc([C@@H](Br)CC#N)cc1: 0.113
- N#CCC[C@@H](Br)c1ccccc1: 0.106
- CC#CC[C@@H](Br)c1ccncc1: 1.725
- C[C@@H](Br)Cc1ccc(C#N)cc1: 0.000